# Reaction thermochemistry (calculated, gas phase, 298.15 K, machine-learned potential, ±3 kJ/mol)

| reaction | type | reaction enthalpy (kJ/mol) | ΔG (kJ/mol) | log10 K |
| --- | --- | --- | --- | --- |
| CC(=O)CCC(C)=S + methane, C = ethane, CC + CC(=S)CCC=O | exchange of groups with methane | 45 | 43 | -7.5 |
| CC(=O)CCC(C)=S + hydroxylamine, NO = CC(=S)CCC(C)=NO + water, O | oxime formation | -37 | -31 | 5.4 |
| CC(=O)CCC(C)=S + methanol, CO = COC(C)(O)CCC(C)=S | addition of methanol to the carbonyl group | -26 | 32 | -5.7 |
| CC(=O)CCC(C)=S + methane, C = CC=S + CCCC(C)=O | exchange of groups with methane | 41 | 31 | -5.5 |
| CC(=O)CCC(C)=S + chlorine, ClCl = CC(=O)C(Cl)CC(C)=S + hydrogen chloride, Cl | chlorination of a saturated carbon | -116 | -113 | 19.8 |
| CC(=O)CCC(C)=S + hydrogen cyanide, C#N = CC(=S)CCC(C)(O)C#N | addition of hydrogen cyanide to the carbonyl group | -38 | 14 | -2.4 |
| CC(=O)CCC(C)=S + methylamine, CN = CN=C(C)CCC(C)=S + water, O | imine formation with methylamine | 5 | 10 | -1.8 |
| CC(=O)CCC(C)=S + chlorine, ClCl = CC(=S)CCC(=O)CCl + hydrogen chloride, Cl | chlorination of a saturated carbon | -106 | -103 | 18.0 |
| C=CCC(=N)O + hydrogen, [H][H] = C=CCC(N)O | hydrogenation of the C=N bond | -55 | -18 | 3.2 |
| C=CCC(=N)O + methane, C = propene, C=CC + CC(=N)O | exchange of groups with methane | 8 | 0 | -0.0 |
| C=CCC(=N)O + water, O = CC(O)CC(=N)O | addition of water to the C=C bond | -54 | -5 | 0.9 |
| C=CCC(=N)O + chlorine, ClCl = C=CC(Cl)C(=N)O + hydrogen chloride, Cl | chlorination of a saturated carbon | -111 | -108 | 18.9 |
| C=CCC(=N)O + hydrogen chloride, Cl = N=C(O)CCCCl | addition of hydrogen chloride to the C=C bond | -64 | -18 | 3.2 |
| C=CCC(=N)O + bromine, BrBr = N=C(O)CC(Br)CBr | addition of bromine to the C=C bond | -115 | -66 | 11.6 |
| C=CCC(=N)O + hydrogen bromide, Br = N=C(O)CCCBr | addition of hydrogen bromide to the C=C bond | -69 | -24 | 4.3 |
| C=CCC(=N)O + hydrogen chloride, Cl = CC(Cl)CC(=N)O | addition of hydrogen chloride to the C=C bond | -71 | -25 | 4.4 |
| N#Cc1ccncc1O + nitric acid, O[N+](=O)[O-] = N#Cc1c(O)cncc1[N+](=O)[O-] + water, O | nitration of the aromatic ring with nitric acid | -95 | -88 | 15.4 |
| N#Cc1ccncc1O + chlorine, ClCl = N#Cc1cc(Cl)ncc1O + hydrogen chloride, Cl | chlorination of the aromatic ring | -120 | -118 | 20.8 |
| N#Cc1ccncc1O + water, O = NC(=O)c1ccncc1O | addition of water to the C≡N bond | -100 | -51 | 9.0 |
| N#Cc1ccncc1O + chlorine, ClCl = N#Cc1ccnc(Cl)c1O + hydrogen chloride, Cl | chlorination of the aromatic ring | -126 | -123 | 21.6 |
| N#Cc1ccncc1O + methane, C = hydrogen cyanide, C#N + Cc1ccncc1O | exchange of groups with methane | 27 | 24 | -4.2 |
| N#Cc1ccncc1O + nitric acid, O[N+](=O)[O-] = N#Cc1cc([N+](=O)[O-])ncc1O + water, O | nitration of the aromatic ring with nitric acid | -112 | -106 | 18.6 |
| N#CCC(=O)CCC=O + chlorine, ClCl = N#CC(Cl)C(=O)CCC=O + hydrogen chloride, Cl | chlorination of a saturated carbon | -86 | -83 | 14.5 |
| N#CCC(=O)CCC=O + methylamine, CN = CN=C(CC#N)CCC=O + water, O | imine formation with methylamine | 0 | 4 | -0.7 |
| N#CCC(=O)CCC=O + hydrogen cyanide, C#N = N#CCC(O)(C#N)CCC=O | addition of hydrogen cyanide to the carbonyl group | -46 | 4 | -0.7 |
| N#CCC(=O)CCC=O + methanol, CO = COC(O)(CC#N)CCC=O | addition of methanol to the carbonyl group | -46 | 12 | -2.1 |
| N#CCC(=O)CCC=O + water, O = N#CCC(=O)CCC(O)O | hydration of the carbonyl group | -28 | 21 | -3.6 |
| N#CCC(=O)CCC=O + methanol, CO = COC(O)CCC(=O)CC#N | addition of methanol to the carbonyl group | -49 | 7 | -1.3 |
| N#CCC(=O)CCC=O + hydrogen, [H][H] = N#CCC(=O)CCCO | hydrogenation of the C=O bond | -68 | -31 | 5.4 |
| N#CCC(=O)CCC=O + hydroxylamine, NO = N#CCC(=O)CCC=NO + water, O | oxime formation | -49 | -38 | 6.7 |
| C#CC1CN1CCO + chlorine, ClCl = C#CC1CN1C(Cl)CO + hydrogen chloride, Cl | chlorination of a saturated carbon | -138 | -136 | 23.8 |
| C#CC1CN1CCO + methane, C = C#CC1CN1C + ethanol, CCO | exchange of groups with methane | 26 | 16 | -2.8 |
| C#CC1CN1CCO = C#CC1CN1CC=O + hydrogen, [H][H] | loss of hydrogen from the alcohol | 85 | 46 | -8.0 |
| C#CC1CN1CCO + hydrogen, [H][H] = C=CC1CN1CCO | hydrogenation of the C#C bond to C=C | -179 | -143 | 25.0 |
| C#CC1CN1CCO = C#CC1CN1C=C + water, O | loss of water | 35 | -12 | 2.1 |
| C#CC1CN1CCO + chlorine, ClCl = C#CC1CN1CC(O)Cl + hydrogen chloride, Cl | chlorination of a saturated carbon | -145 | -141 | 24.8 |
| C#CC1CN1CCO + methane, C = C#CC1CN1CC + methanol, CO | exchange of groups with methane | 29 | 20 | -3.5 |
| cyclobutylcyclobutane, C1CC(C2CCC2)C1 + hydrogen, [H][H] = CCCCC1CCC1 | opening of the four-membered ring with hydrogen | -142 | -115 | 20.1 |
| cyclobutylcyclobutane, C1CC(C2CCC2)C1 + chlorine, ClCl = ClC1(C2CCC2)CCC1 + hydrogen chloride, Cl | chlorination of a saturated carbon | -144 | -141 | 24.7 |
| cyclobutylcyclobutane, C1CC(C2CCC2)C1 + hydrogen, [H][H] = CCC(C)C1CCC1 | opening of the four-membered ring with hydrogen | -149 | -119 | 20.9 |
| cyclobutylcyclobutane, C1CC(C2CCC2)C1 + chlorine, ClCl = ClC1CC(C2CCC2)C1 + hydrogen chloride, Cl | chlorination of a saturated carbon | -136 | -136 | 23.8 |